A distorted molecule, computed positions (Å), displacements from the relaxed shape (Å), forces (eV/Å, ±0.009) and work on the way back, half of force times distance (eV). Atoms in the order of the SMILES, hydrogens last

# C=C(C)[C@H](CC=O)Cc1ccc(C)cc1

atom,x (Å),y (Å),z (Å),dx (Å),dy (Å),dz (Å),Fx (eV/Å),Fy (eV/Å),Fz (eV/Å),work (eV)
C1,-2.818,-2.627,0.408,-0.015,0.014,-0.018,-0.263,-2.961,1.837,0.035
C2,-2.501,-1.592,-0.278,0.017,-0.060,-0.016,0.743,3.933,-2.213,0.094
C3,-3.366,-1.058,-1.430,0.015,0.010,-0.030,-0.658,-1.257,0.887,0.025
C4,-1.278,-0.718,0.084,0.035,-0.022,-0.012,-1.313,0.072,-0.055,0.023
C5,-1.702,0.733,0.366,-0.003,-0.029,-0.015,0.209,0.191,0.857,0.010
C6,-2.788,0.829,1.456,-0.042,-0.013,0.003,3.403,-1.533,-0.347,0.062
O7,-3.817,1.374,1.273,0.006,0.004,-0.044,-1.916,0.744,0.409,0.013
C8,-0.232,-0.758,-1.024,0.000,0.005,-0.024,0.504,-0.216,1.149,0.014
C9,1.048,-0.109,-0.633,-0.004,-0.007,-0.053,1.730,-0.222,2.400,0.066
C10,1.389,1.178,-0.997,-0.009,0.006,0.028,-0.417,-1.118,-0.707,0.011
C11,2.578,1.746,-0.597,0.012,-0.043,-0.006,0.466,2.123,0.099,0.043
C12,3.414,1.169,0.317,-0.011,0.016,0.014,0.593,-1.611,0.420,0.013
C13,4.672,1.827,0.804,0.000,-0.005,0.007,0.089,-0.497,0.346,-0.002
C14,3.095,-0.150,0.779,0.013,-0.024,0.036,0.210,1.622,-0.473,0.027
C15,1.948,-0.740,0.355,0.032,0.004,0.047,-1.990,0.799,-2.279,0.084
H16,-2.181,-2.957,1.229,0.005,0.004,-0.027,-0.220,0.051,-0.093,-0.001
H17,-3.651,-3.272,0.162,0.009,-0.020,-0.015,-0.103,0.123,0.010,0.002
H18,-4.197,-1.797,-1.608,-0.022,-0.012,-0.012,0.852,0.757,-0.101,0.013
H19,-2.790,-0.890,-2.327,0.009,0.053,-0.013,0.117,-0.111,-0.332,0.000
H20,-3.832,-0.113,-1.156,0.010,-0.007,0.015,0.012,0.050,0.084,-0.001
H21,-0.878,-1.119,1.005,0.000,-0.003,-0.003,0.383,-0.234,0.220,0.000
H22,-0.810,1.293,0.734,0.002,-0.007,0.007,-0.514,-0.332,-0.179,0.000
H23,-2.047,1.224,-0.535,0.026,-0.034,-0.021,-0.172,0.130,-0.166,0.003
H24,-2.420,0.296,2.416,0.056,-0.069,0.002,-0.987,0.699,-0.664,0.052
H25,-0.602,-0.278,-1.893,0.006,0.012,0.015,-0.488,0.323,-0.986,0.007
H26,-0.054,-1.796,-1.212,-0.005,0.018,0.020,0.153,-0.706,-0.491,0.012
H27,0.773,1.686,-1.706,0.024,0.002,0.018,-0.339,0.384,-0.313,0.007
H28,2.805,2.775,-0.947,-0.010,-0.002,0.010,-0.069,-0.794,0.185,-0.002
H29,5.026,2.552,0.088,-0.025,0.013,0.025,0.208,0.147,-0.212,0.004
H30,4.427,2.374,1.721,-0.048,-0.008,0.003,0.351,-0.163,0.018,0.008
H31,5.470,1.066,0.998,0.015,-0.038,-0.010,-0.676,0.786,-0.054,0.020
H32,3.762,-0.655,1.445,0.021,-0.008,0.021,0.211,-0.162,0.326,-0.006
H33,1.670,-1.708,0.672,-0.007,0.033,0.015,-0.108,-1.013,0.418,0.013

Sum of the work: 0.649 eV. Energy above the relaxed shape: 0.659 eV